Tautomers (computed, isolated molecules, 298.15 K, from a machine-learned potential, ±1.9 kJ/mol)

tautomer A             tautomer B             ΔH (A to B) (kJ/mol)  ΔG (A to B) (kJ/mol)  B at equilibrium (%)
CCC(=O)N(C)CCN         CC=C(O)N(C)CCN         90                    92                    <1
CCC(=O)N(C)CCO         CC=C(O)N(C)CCO         97                    98                    <1
CCC(=O)N(C)CCOC        CC=C(O)N(C)CCOC        94                    98                    <1
CCC(=O)N(C)CCc1ccccc1  CC=C(O)N(C)CCc1ccccc1  107                   106                   <1
CCC(=O)N(C)CCl         CC=C(O)N(C)CCl         91                    91                    <1
CCC(=O)N(C)CN          CC=C(O)N(C)CN          93                    98                    <1
CCC(=O)N(C)CN(C)C      CC=C(O)N(C)CN(C)C      86                    89                    <1
CCC(=O)N(C)CNC(C)=O    CCC(=O)N(C)CN=C(C)O    45                    50                    <1
CCC(=O)N(C)CNC(C)=O    CC=C(O)N(C)CN=C(C)O    164                   167                   <1
CCC(=O)N(C)CNC(C)=O    C=C(O)NCN(C)C(O)=CC    212                   218                   <1
CCC(=O)N(C)CNC(C)=O    C=C(O)NCN(C)C(=O)CC    106                   113                   <1